## Computed bond dissociation enthalpy by substituent (gas phase, 298.15 K, ±2 kJ/mol)

| substituent | molecule | product | bond dissociation enthalpy (kJ/mol) |
| --- | --- | --- | --- |
| propynyl | CC#CCC(=S)OC | [CH2]C#CC + CO[C]=S | 318.3 |
| methylsulfonyl | COC(=S)CS(C)(=O)=O | CO[C]=S + [CH2]S(C)(=O)=O | 379.5 |
| carbamoyl | COC(=S)CC(N)=O | CO[C]=S + [CH2]C(N)=O | 359.7 |
| 2-furyl | COC(=S)Cc1ccco1 | CO[C]=S + [CH2]c1ccco1 | 305.1 |
| benzyl | COC(=S)CCc1ccccc1 | CO[C]=S + [CH2]Cc1ccccc1 | 380.9 |
| methoxy | COCC(=S)OC | [CH2]OC + CO[C]=S | 350.9 |
| acetoxy | COC(=S)COC(C)=O | CO[C]=S + [CH2]OC(C)=O | 366.2 |
| chloro | COC(=S)CCl | CO[C]=S + [CH2]Cl | 355.0 |
| aminomethyl | COC(=S)CCN | CO[C]=S + [CH2]CN | 380.1 |
| 4-cyanophenyl | COC(=S)Cc1ccc(C#N)cc1 | CO[C]=S + [CH2]c1ccc(C#N)cc1 | 320.7 |
| phenyl | COC(=S)Cc1ccccc1 | CO[C]=S + [CH2]c1ccccc1 | 324.5 |
| isopropenyl | C=C(C)CC(=S)OC | [CH2]C(=C)C + CO[C]=S | 318.7 |
| mercapto | COC(=S)CS | CO[C]=S + [CH2]S | 346.2 |
| ethynyl | C#CCC(=S)OC | C#C[CH2] + CO[C]=S | 318.6 |
| acetyl | COC(=S)CC(C)=O | CO[C]=S + [CH2]C(C)=O | 345.7 |
| ethyl | CCCC(=S)OC | [CH2]CC + CO[C]=S | 375.9 |
| 2-hydroxyethyl | COC(=S)CCCO | CO[C]=S + [CH2]CCO | 380.5 |
| trifluoromethoxy | COC(=S)COC(F)(F)F | CO[C]=S + [CH2]OC(F)(F)F | 362.1 |
| cyanomethyl | COC(=S)CCC#N | CO[C]=S + [CH2]CC#N | 377.8 |
| difluoromethyl | COC(=S)CC(F)F | CO[C]=S + [CH2]C(F)F | 379.1 |

| substituent | molecule | product | bond dissociation enthalpy (kJ/mol) |
| --- | --- | --- | --- |
| allyl | C=CCCC(C)OC(=O)CC=O | C=CCCC(C)OC(=O)[CH]C=O + [H] | 385.3 |
| H | CC(C)OC(=O)CC=O | CC(C)OC(=O)[CH]C=O + [H] | 379.3 |
| chloromethyl | CC(CCCl)OC(=O)CC=O | CC(CCCl)OC(=O)[CH]C=O + [H] | 383.1 |
| ethynyl | C#CCC(C)OC(=O)CC=O | C#CCC(C)OC(=O)[CH]C=O + [H] | 381.1 |
| silyl | CC(C[SiH3])OC(=O)CC=O | CC(C[SiH3])OC(=O)[CH]C=O + [H] | 379.4 |
| cyclobutyl | CC(CC1CCC1)OC(=O)CC=O | CC(CC1CCC1)OC(=O)[CH]C=O + [H] | 382.9 |
| phenoxy | CC(COc1ccccc1)OC(=O)CC=O | CC(COc1ccccc1)OC(=O)[CH]C=O + [H] | 381.1 |
| dimethylamino | CC(CN(C)C)OC(=O)CC=O | CC(CN(C)C)OC(=O)[CH]C=O + [H] | 380.8 |